Tautomeric equilibria, computed (gas phase, 298.15 K, machine-learned potential, ±1.6 kJ/mol):

{"tautomer_a": "CC(=O)OC1CC1Br", "tautomer_b": "C=C(O)OC1CC1Br", "delta_h_a_to_b_kj_per_mol": 109.9, "delta_g_a_to_b_kj_per_mol": 113.1}
{"tautomer_a": "C#CCC(=O)COC", "tautomer_b": "C#CCC(O)=COC", "delta_h_a_to_b_kj_per_mol": 25.4, "delta_g_a_to_b_kj_per_mol": 25.9}
{"tautomer_a": "C#CCC(=O)COC", "tautomer_b": "C#CC=C(O)COC", "delta_h_a_to_b_kj_per_mol": 9.2, "delta_g_a_to_b_kj_per_mol": 10.7}
{"tautomer_a": "NC(CBr)CC=O", "tautomer_b": "NC(C=CO)CBr", "delta_h_a_to_b_kj_per_mol": 15.5, "delta_g_a_to_b_kj_per_mol": 18.4}
{"tautomer_a": "CC=CC(=O)CCCO", "tautomer_b": "CC=CC(O)=CCCO", "delta_h_a_to_b_kj_per_mol": 29.6, "delta_g_a_to_b_kj_per_mol": 28.4}
{"tautomer_a": "CC=CC(=O)CCCO", "tautomer_b": "C=CCC(O)=CCCO", "delta_h_a_to_b_kj_per_mol": 54.4, "delta_g_a_to_b_kj_per_mol": 52.7}
{"tautomer_a": "CC=CC(=O)CCCO", "tautomer_b": "C=CCC(=O)CCCO", "delta_h_a_to_b_kj_per_mol": 17.5, "delta_g_a_to_b_kj_per_mol": 15.7}
{"tautomer_a": "CC=CC(=O)CCCO", "tautomer_b": "C=CC=C(O)CCCO", "delta_h_a_to_b_kj_per_mol": 38.5, "delta_g_a_to_b_kj_per_mol": 40.6}